# Tautomeric equilibria (computed, gas phase, 298.15 K, machine-learned potential, ±0.03 eV)

| tautomer A | tautomer B | ΔH (A to B) (eV) | ΔG (A to B) (eV) | B at equilibrium (%) |
| --- | --- | --- | --- | --- |
| NCC=C(O)C=CF | NCCC(=O)C=CF | -0.226 | -0.258 | >99 |
| Nc1ccc(C=C(O)C=CCF)cc1 | Nc1ccc(CC(=O)C=CCF)cc1 | -0.217 | -0.234 | >99 |
| OC(C=CC(F)F)=CBr | O=C(C=CC(F)F)CBr | -0.165 | -0.188 | >99 |
| OC(C=CC(F)F)=CC1CCC1 | O=C(C=CC(F)F)CC1CCC1 | -0.307 | -0.309 | >99 |
| OC(=CC=C1CC1)Cc1ccccc1 | O=C(C=CC1CC1)Cc1ccccc1 | -0.822 | -0.807 | >99 |
| OC(=Cc1ccccc1)CC=C1CC1 | O=C(C=CC1CC1)Cc1ccccc1 | -0.891 | -0.885 | >99 |
| O=C(CC=C1CC1)Cc1ccccc1 | O=C(C=CC1CC1)Cc1ccccc1 | -0.564 | -0.542 | >99 |
| OC(C=CC1CC1)=Cc1ccccc1 | O=C(C=CC1CC1)Cc1ccccc1 | -0.323 | -0.328 | >99 |
| OC(=COC(F)(F)F)CC=C1CCC1 | O=C(C=CC1CCC1)COC(F)(F)F | -0.411 | -0.421 | >99 |
| OC(C=CC1CCC1)=COC(F)(F)F | O=C(C=CC1CCC1)COC(F)(F)F | -0.276 | -0.298 | >99 |
| O=C(CC=C1CCC1)COC(F)(F)F | O=C(C=CC1CCC1)COC(F)(F)F | -0.049 | -0.071 | 94 |
| OC(=CC=C1CCC1)COC(F)(F)F | O=C(C=CC1CCC1)COC(F)(F)F | -0.293 | -0.305 | >99 |
| OC(C=CC1CO1)=CF | O=C(C=CC1CO1)CF | -0.297 | -0.329 | >99 |
| OCC=CCC(O)=CC1CCC1 | O=C(C=CCCO)CC1CCC1 | -0.505 | -0.500 | >99 |
| OCCC=CC(O)=CC1CCC1 | O=C(C=CCCO)CC1CCC1 | -0.406 | -0.349 | >99 |
| O=C(CC=CCO)CC1CCC1 | O=C(C=CCCO)CC1CCC1 | -0.099 | -0.088 | 97 |
| OCC=CC=C(O)CC1CCC1 | O=C(C=CCCO)CC1CCC1 | -0.365 | -0.313 | >99 |